Computed enthalpies of isomers (gas phase, 298.15 K, from a machine-learned potential, ±0.013 eV)

C12H13N5O3:

isomer: enthalpy above the lowest of these (eV)
C#Cc1cnc(N)c(C(=O)O[C@@]2(NN)C[C@H]2C(N)=O)c1: 0.000
C#Cc1cnc(N)c(C(=O)O[C@@]2(NN)C[C@@H]2C(N)=O)c1: 0.091

C15H25N5O2:

CCc1nnncc1CN[C@@H]1CCCC[C@H]1[C@@H](C)C[N+](=O)[O-]: 0.000
CCc1nnncc1CN[C@@H]1CCCC[C@@H]1[C@@H](C)C[N+](=O)[O-]: 0.026
CCc1nnncc1CN[C@@H]1CCCC[C@H]1[C@H](C)C[N+](=O)[O-]: 0.083
CCc1nnncc1CN[C@@H]1CCCC[C@@H]1[C@H](C)C[N+](=O)[O-]: 0.094